Vibrations, computed (isolated molecules, harmonic)

O=C(N[C@@H]1C[C@@H]2CCCO[C@@H]21)c1cc2ccccc2cn1, C17H18N2O2

Vibrational wavenumbers, cm⁻¹: 17, 34, 41, 59, 96, 115, 171, 180, 188, 211, 250, 261, 325, 342, 345, 397, 417, 440, 473, 486, 488, 508, 522, 564, 585, 633, 644, 660, 672, 685, 755, 776, 779, 796, 810, 833, 854, 858, 873, 892, 913, 934, 938, 945, 952, 970, 973, 982, 1004, 1005, 1035, 1035, 1074, 1096, 1114, 1129, 1153, 1155, 1157, 1162, 1204, 1213, 1221, 1232, 1239, 1257, 1274, 1282, 1286, 1290, 1305, 1328, 1349, 1349, 1366, 1377, 1380, 1395, 1408, 1411, 1422, 1470, 1481, 1485, 1491, 1496, 1510, 1534, 1564, 1618, 1635, 1675, 1731, 2986, 3022, 3029, 3043, 3068, 3072, 3076, 3093, 3110, 3111, 3142, 3150, 3178, 3184, 3197, 3206, 3208, 3594
Zero-point energy: 203.7 kcal/mol
Entropy at 298.15 K (vibrations below 60 cm^-1 counted as 60): 548.4 J/(mol K)
Rotational constants (GHz): 0.977, 0.124, 0.113

O=C(N[C@@H]1C[C@H]2CCCO[C@@H]21)c1cc2ccccc2cn1, C17H18N2O2

Vibrational wavenumbers, cm⁻¹: 22, 33, 44, 67, 99, 120, 163, 185, 210, 224, 259, 272, 314, 343, 358, 398, 401, 438, 463, 473, 506, 513, 524, 526, 590, 600, 604, 656, 666, 711, 755, 780, 784, 796, 811, 823, 837, 873, 877, 895, 897, 934, 935, 953, 961, 970, 977, 982, 1004, 1028, 1035, 1037, 1060, 1081, 1123, 1142, 1154, 1158, 1163, 1187, 1197, 1209, 1213, 1220, 1242, 1246, 1270, 1285, 1287, 1302, 1308, 1326, 1341, 1348, 1374, 1380, 1395, 1399, 1420, 1421, 1438, 1470, 1483, 1483, 1490, 1502, 1509, 1534, 1555, 1618, 1636, 1675, 1731, 2969, 2991, 3028, 3037, 3046, 3079, 3082, 3091, 3097, 3118, 3150, 3158, 3179, 3185, 3197, 3205, 3208, 3592
Zero-point energy: 203.7 kcal/mol
Entropy at 298.15 K (vibrations below 60 cm^-1 counted as 60): 546.2 J/(mol K)
Rotational constants (GHz): 0.859, 0.129, 0.118

CC(=O)Oc1cccc(S(C)(=O)=O)c1, C9H10O4S

Vibrational wavenumbers, cm⁻¹: 31, 32, 56, 80, 86, 122, 170, 218, 260, 269, 290, 313, 338, 379, 438, 461, 495, 534, 544, 578, 602, 673, 693, 716, 784, 809, 870, 916, 931, 951, 976, 981, 1002, 1017, 1032, 1071, 1098, 1115, 1177, 1186, 1242, 1250, 1303, 1338, 1353, 1380, 1410, 1458, 1461, 1463, 1480, 1487, 1514, 1640, 1641, 1826, 3059, 3068, 3144, 3166, 3175, 3186, 3198, 3212, 3218, 3219
Zero-point energy: 113.2 kcal/mol
Entropy at 298.15 K (vibrations below 60 cm^-1 counted as 60): 494.8 J/(mol K)
Rotational constants (GHz): 1.154, 0.371, 0.312

CC(C)(C)/C(=C(\C(F)F)C1CCCCC1)c1ccc(Br)c(C#N)c1, C20H24BrF2N

Vibrational wavenumbers, cm⁻¹: 25, 27, 33, 51, 63, 78, 91, 114, 123, 130, 147, 154, 166, 182, 190, 215, 221, 236, 237, 251, 285, 300, 324, 335, 344, 352, 361, 385, 406, 422, 433, 437, 442, 489, 498, 517, 540, 557, 582, 631, 636, 681, 727, 742, 768, 787, 801, 807, 851, 854, 887, 893, 909, 922, 939, 944, 946, 951, 964, 984, 1004, 1039, 1053, 1054, 1056, 1061, 1071, 1078, 1094, 1119, 1131, 1160, 1170, 1186, 1210, 1234, 1241, 1246, 1262, 1276, 1282, 1294, 1297, 1307, 1334, 1336, 1350, 1368, 1378, 1388, 1390, 1391, 1401, 1407, 1410, 1417, 1422, 1441, 1487, 1488, 1490, 1490, 1493, 1494, 1498, 1505, 1511, 1512, 1519, 1523, 1599, 1632, 1664, 2282, 3013, 3014, 3023, 3033, 3037, 3039, 3042, 3043, 3047, 3074, 3076, 3079, 3092, 3099, 3102, 3106, 3116, 3123, 3127, 3155, 3181, 3185, 3192, 3213
Zero-point energy: 250.4 kcal/mol
Entropy at 298.15 K (vibrations below 60 cm^-1 counted as 60): 685.6 J/(mol K)
Rotational constants (GHz): 0.273, 0.121, 0.100

COC(=O)[C@@H]1CCN(C)C(=O)C1, C8H13NO3

Vibrational wavenumbers, cm⁻¹: 26, 62, 81, 101, 129, 151, 162, 212, 224, 275, 300, 356, 364, 459, 489, 500, 593, 648, 706, 732, 795, 854, 924, 944, 961, 994, 1050, 1079, 1100, 1147, 1162, 1170, 1186, 1196, 1213, 1229, 1277, 1283, 1292, 1312, 1351, 1366, 1378, 1423, 1437, 1470, 1480, 1484, 1497, 1498, 1508, 1510, 1516, 1551, 1723, 1793, 2990, 3025, 3039, 3050, 3057, 3067, 3068, 3089, 3114, 3133, 3149, 3176, 3182
Zero-point energy: 132.8 kcal/mol
Entropy at 298.15 K (vibrations below 60 cm^-1 counted as 60): 464.0 J/(mol K)
Rotational constants (GHz): 2.136, 0.504, 0.433

OC/C=N/Cc1ccc(F)cc1, C9H10FNO

Vibrational wavenumbers, cm⁻¹: 16, 45, 58, 138, 197, 223, 261, 325, 348, 416, 422, 435, 446, 496, 556, 644, 701, 739, 770, 830, 844, 847, 875, 928, 956, 978, 1014, 1035, 1069, 1076, 1116, 1149, 1177, 1232, 1238, 1263, 1265, 1320, 1326, 1332, 1358, 1392, 1450, 1472, 1497, 1506, 1554, 1646, 1660, 1733, 3000, 3005, 3032, 3040, 3069, 3180, 3192, 3216, 3217, 3708
Zero-point energy: 110.1 kcal/mol
Entropy at 298.15 K (vibrations below 60 cm^-1 counted as 60): 437.8 J/(mol K)
Rotational constants (GHz): 2.255, 0.385, 0.360